Computed proton affinities (isolated molecules, 298.15 K, ±0.03 eV)

**COCOC(=O)c1cccc(N(C)C)c1**

ion formed: atom, proton affinity (eV)
COCOC(=O)c1cccc([NH+](C)C)c1: N, 9.700
COCOC(=[OH+])c1cccc(N(C)C)c1: O, 9.257
COC[OH+]C(=O)c1cccc(N(C)C)c1: O, 8.333

**COCOC(=O)c1cccc(O)c1**

COCOC(=[OH+])c1cccc(O)c1: O, 9.032
COC[OH+]C(=O)c1cccc(O)c1: O, 8.015
COCOC(=O)c1cccc([OH2+])c1: O, 7.647

**COCOC(=O)c1cccc(OC(C)=O)c1**

COCOC(=[OH+])c1cccc(OC(C)=O)c1: O, 9.069
COCOC(=O)c1cccc(OC(C)=[OH+])c1: O, 8.641

**COCOC(=O)c1cccc(OC)c1**

COCOC(=[OH+])c1cccc(OC)c1: O, 9.002
COC[OH+]C(=O)c1cccc(OC)c1: O, 8.106
COCOC(=O)c1cccc([OH+]C)c1: O, 8.077

**COCOC(=O)c1cccc(S(C)(=O)=O)c1**

COCOC(=[OH+])c1cccc(S(C)(=O)=O)c1: O, 8.659
COCOC(=O)c1cccc(S(C)(=O)=[OH+])c1: O, 8.561

**COCOC(=O)c1cccc(SC)c1**

COCOC(=[OH+])c1cccc(SC)c1: O, 9.062
COCOC(=O)c1cccc([SH+]C)c1: S, 8.645